# Conformers (calculated, isolated molecules, atoms numbered as in the SMILES, hydrogens last, machine-learned potential, ±0.1 kcal/mol)

## OB(O)[C@@H]1CC[C@H](c2ccccc2)CC1

conformer: shape | relative energy (kcal/mol)
- 1: H16-O1-B2-O3 1°; O1-B2-O3-H17 179°; O1-B2-C4-C5 -31°; C6-C7-C8-C9 120°; B2 on C4 axial; C8 on C7 equatorial | 0.00
- 2: H16-O1-B2-O3 1°; O1-B2-O3-H17 -1°; O1-B2-C4-C5 -24°; C6-C7-C8-C9 119°; B2 on C4 axial; C8 on C7 equatorial | 2.75
- 3: H16-O1-B2-O3 -180°; O1-B2-O3-H17 179°; O1-B2-C4-C5 -164°; C6-C7-C8-C9 -68° | 9.12

## OB(O)[C@@H]1CC[C@@H](c2ccco2)CC1

- 1: H15-O1-B2-O3 -179°; O1-B2-O3-H16 0°; O1-B2-C4-C5 -5°; C6-C7-C8-C9 118°; B2 on C4 equatorial; C8 on C7 equatorial | 0.00
- 2: H15-O1-B2-O3 0°; O1-B2-O3-H16 180°; O1-B2-C4-C5 -49°; C6-C7-C8-C9 -118°; B2 on C4 equatorial; C8 on C7 equatorial | 0.23
- 3: H15-O1-B2-O3 0°; O1-B2-O3-H16 -179°; O1-B2-C4-C5 42°; C6-C7-C8-C9 65°; B2 on C4 equatorial; C8 on C7 equatorial | 1.72

## O[C@@H]1CC[C@@H](C(F)(F)F)CC1

- 1: H12-O1-C2-C3 180°; C4-C5-C6-F7 62°; O1 on C2 equatorial; C6 on C5 equatorial | 0.00
- 2: H12-O1-C2-C3 63°; C4-C5-C6-F7 -178°; O1 on C2 equatorial; C6 on C5 equatorial | 0.35
- 3: H12-O1-C2-C3 -178°; C4-C5-C6-F7 63°; O1 on C2 axial; C6 on C5 axial | 1.91
- 4: H12-O1-C2-C3 63°; C4-C5-C6-F7 -57°; O1 on C2 axial; C6 on C5 axial | 3.46
- 5: H12-O1-C2-C3 -174°; C4-C5-C6-F7 65° | 5.24

## O[C@@H]1CC[C@H](C2CCC2)CC1

- 1: H12-O1-C2-C3 177°; C4-C5-C6-C7 66°; O1 on C2 axial; C6 on C5 equatorial | 0.00
- 2: H12-O1-C2-C3 178°; C4-C5-C6-C7 52°; O1 on C2 axial; C6 on C5 equatorial | 1.56
- 3: H12-O1-C2-C3 -180°; C4-C5-C6-C7 -176°; O1 on C2 axial; C6 on C5 equatorial | 2.20
- 4: H12-O1-C2-C3 171°; C4-C5-C6-C7 63° | 5.80
- 5: H12-O1-C2-C3 -64°; C4-C5-C6-C7 174° | 6.92